Relaxed molecules: computed positions (Å); atoms in the order of the SMILES, hydrogens last

17
C4H10O2Si
O -1.333 -0.697 2.891
C -1.322 0.462 2.066
C -0.181 0.447 1.101
C -0.342 0.517 -0.222
C 0.763 0.490 -1.227
O 2.060 0.619 -0.657
Si 0.772 -1.158 -2.163
H -1.322 -1.464 2.313
H -1.234 1.299 2.757
H -2.267 0.568 1.525
H 0.812 0.341 1.525
H -1.346 0.597 -0.630
H 0.583 1.289 -1.960
H 2.071 1.416 -0.120
H -0.556 -1.350 -2.779
H 1.803 -1.134 -3.215
H 1.036 -2.245 -1.204

Bonds of each atom but hydrogen, with their lengths:
O1: C2 1.423, H8 0.960
C2: O1 1.423, C3 1.494, H9 1.089, H10 1.094
C3: C2 1.494, C4 1.335, H11 1.085
C4: C3 1.335, C5 1.494, H12 1.087
C5: C4 1.494, O6 1.423, Si7 1.895, H13 1.099
O6: C5 1.423, H14 0.961
Si7: C5 1.895, H15 1.476, H16 1.473, H17 1.473

Double bond: C3=C4

SMILES: OC/C=C/[C@@H](O)[SiH3]

16
C6H7NO2
N 0.341 1.486 -2.273
C 0.602 1.117 -0.993
O 1.733 0.914 -0.587
C -0.608 0.969 -0.121
C -0.495 1.327 1.338
C -0.500 0.065 1.071
C -0.371 -1.340 1.424
C 0.424 -2.219 0.562
O -1.001 -2.264 0.530
H 1.108 1.576 -2.913
H -0.594 1.619 -2.602
H -1.568 1.068 -0.622
H -0.395 2.148 2.019
H -0.471 -1.585 2.472
H 0.897 -1.793 -0.311
H 0.899 -3.085 1.005

Bonds of each atom but hydrogen, with their lengths:
N1: C2 1.357, H10 1.003, H11 1.000
C2: N1 1.357, O3 1.219, C4 1.499
O3: C2 1.219
C4: C2 1.499, C5 1.507, C6 1.500, H12 1.087
C5: C4 1.507, C6 1.290, H13 1.071
C6: C4 1.500, C5 1.290, C7 1.454
C7: C6 1.454, C8 1.466, O9 1.432, H14 1.081
C8: C7 1.466, O9 1.426, H15 1.080, H16 1.083
O9: C7 1.432, C8 1.426

Double bonds: C2=O3, C5=C6

SMILES: NC(=O)[C@@H]1C=C1[C@@H]1CO1

22
C9H11NO
N -2.170 1.241 1.586
C -1.764 0.471 0.512
C -0.487 0.313 0.109
C -0.184 -0.381 -1.129
C 0.983 -0.591 -1.802
C 0.645 -1.323 -2.986
C -0.695 -1.504 -2.945
O -1.221 -0.938 -1.822
C 0.653 0.910 0.856
C 1.793 0.037 1.303
C 0.843 0.592 2.321
H -1.450 1.472 2.249
H -3.034 0.962 2.016
H -2.566 0.033 -0.066
H 1.958 -0.260 -1.492
H 1.309 -1.663 -3.760
H -1.396 -1.991 -3.597
H 0.931 1.916 0.562
H 1.718 -1.016 1.078
H 2.791 0.447 1.263
H 0.149 -0.103 2.770
H 1.195 1.378 2.972

Bonds of each atom but hydrogen, with their lengths:
N1: C2 1.382, H12 1.006, H13 1.005
C2: N1 1.382, C3 1.348, H14 1.081
C3: C2 1.348, C4 1.451, C9 1.488
C4: C3 1.451, C5 1.363, O8 1.366
C5: C4 1.363, C6 1.432, H15 1.075
C6: C5 1.432, C7 1.353, H16 1.075
C7: C6 1.353, O8 1.363, H17 1.074
O8: C4 1.366, C7 1.363
C9: C3 1.488, C10 1.504, C11 1.511, H18 1.084
C10: C9 1.504, C11 1.499, H19 1.079, H20 1.080
C11: C9 1.511, C10 1.499, H21 1.080, H22 1.080

Double bond: C2=C3
Aromatic bonds: C4:C5, C4:O8, C5:C6, C6:C7, C7:O8

SMILES: N/C=C(/c1ccco1)C1CC1

20
C7H10O2S
O 0.412 2.390 -1.134
C 0.849 2.472 -0.018
S 0.713 3.949 0.972
C 1.612 1.365 0.676
C 1.339 0.022 0.030
C -0.084 -0.438 0.260
O -0.838 0.179 0.985
C -0.500 -1.675 -0.439
C -1.929 -1.714 -0.945
C -1.550 -2.527 0.238
H 0.116 4.651 0.003
H 2.671 1.619 0.607
H 1.342 1.358 1.732
H 2.009 -0.744 0.431
H 1.515 0.066 -1.045
H 0.253 -2.174 -1.029
H -2.502 -0.817 -0.767
H -2.095 -2.212 -1.887
H -1.877 -2.173 1.205
H -1.457 -3.595 0.122

Bonds of each atom but hydrogen, with their lengths:
O1: C2 1.201
C2: O1 1.201, S3 1.783, C4 1.513
S3: C2 1.783, H11 1.337
C4: C2 1.513, C5 1.515, H12 1.091, H13 1.090
C5: C4 1.515, C6 1.513, H14 1.094, H15 1.090
C6: C5 1.513, O7 1.214, C8 1.480
O7: C6 1.214
C8: C6 1.480, C9 1.516, C10 1.512, H16 1.079
C9: C8 1.516, C10 1.485, H17 1.079, H18 1.078
C10: C8 1.512, C9 1.485, H19 1.080, H20 1.078

Double bonds: O1=C2, C6=O7

SMILES: O=C(S)CCC(=O)C1CC1

32
C14H16O2
C 4.807 1.982 -3.201
C 4.415 1.179 -2.392
C 3.906 0.228 -1.408
C 2.524 0.630 -0.907
C 1.959 -0.342 0.098
O 2.533 -1.379 0.372
C 0.649 0.041 0.743
C 0.006 -1.097 1.521
O 0.830 -1.507 2.596
C -1.332 -0.692 2.124
C -2.355 -0.338 1.080
C -2.721 0.986 0.844
C -3.636 1.308 -0.153
C -4.199 0.305 -0.933
C -3.847 -1.022 -0.704
C -2.933 -1.338 0.294
H 5.164 2.682 -3.914
H 3.859 -0.769 -1.844
H 4.597 0.161 -0.567
H 2.545 1.624 -0.454
H 1.819 0.701 -1.739
H 0.847 0.879 1.420
H -0.027 0.418 -0.029
H -0.156 -1.936 0.834
H 1.653 -1.810 2.196
H -1.166 0.151 2.797
H -1.680 -1.527 2.732
H -2.286 1.770 1.450
H -3.910 2.340 -0.319
H -4.911 0.552 -1.707
H -4.285 -1.809 -1.300
H -2.668 -2.373 0.472

Bonds of each atom but hydrogen, with their lengths:
C1: C2 1.205, H17 1.061
C2: C1 1.205, C3 1.460
C3: C2 1.460, C4 1.524, H18 1.089, H19 1.091
C4: C3 1.524, C5 1.508, H20 1.093, H21 1.093
C5: C4 1.508, O6 1.217, C7 1.510
O6: C5 1.217
C7: C5 1.510, C8 1.521, H22 1.095, H23 1.093
C8: C7 1.521, O9 1.415, C10 1.522, H24 1.096
O9: C8 1.415, H25 0.964
C10: C8 1.522, C11 1.504, H26 1.091, H27 1.090
C11: C10 1.504, C12 1.394, C16 1.397
C12: C11 1.394, C13 1.391, H28 1.082
C13: C12 1.391, C14 1.390, H29 1.081
C14: C13 1.390, C15 1.392, H30 1.080
C15: C14 1.392, C16 1.390, H31 1.080
C16: C11 1.397, C15 1.390, H32 1.083

Double bond: C5=O6
Triple bond: C1#C2
Aromatic bonds: C11:C12, C11:C16, C12:C13, C13:C14, C14:C15, C15:C16

SMILES: C#CCCC(=O)C[C@@H](O)Cc1ccccc1

24
C6H12O5S
C -3.381 -1.502 -1.753
O -2.437 -0.510 -1.324
C -2.291 -0.424 -0.006
O -2.922 -1.056 0.803
C -1.216 0.572 0.386
O -1.192 0.710 1.779
C 0.126 0.098 -0.172
O 0.260 -1.262 0.159
C 1.259 0.925 0.428
S 2.777 0.575 -0.481
C 3.915 1.196 0.755
O 2.924 -0.912 -0.487
H -4.369 -1.270 -1.367
H -3.371 -1.462 -2.836
H -3.073 -2.481 -1.399
H -1.456 1.538 -0.065
H -1.693 -0.036 2.132
H 0.099 0.235 -1.260
H 1.170 -1.518 -0.057
H 1.385 0.653 1.475
H 1.070 1.997 0.339
H 3.724 2.256 0.916
H 4.920 1.051 0.368
H 3.773 0.625 1.671

Bonds of each atom but hydrogen, with their lengths:
C1: O2 1.435, H13 1.086, H14 1.084, H15 1.086
O2: C1 1.435, C3 1.329
C3: O2 1.329, O4 1.205, C5 1.517
O4: C3 1.205
C5: C3 1.517, O6 1.400, C7 1.529, H16 1.093
O6: C5 1.400, H17 0.965
C7: C5 1.529, O8 1.406, C9 1.526, H18 1.097
O8: C7 1.406, H19 0.970
C9: C7 1.526, S10 1.804, H20 1.089, H21 1.092
S10: C9 1.804, C11 1.791, O12 1.494
C11: S10 1.791, H22 1.089, H23 1.087, H24 1.089
O12: S10 1.494

Double bonds: C3=O4, S10=O12

SMILES: COC(=O)[C@@H](O)[C@H](O)C[S@@](C)=O

27
C11H16
C -2.742 -1.848 4.705
C -2.000 -0.986 4.012
C -2.472 -0.253 2.789
C -1.677 -0.639 1.578
C -0.930 0.207 0.856
C -0.149 -0.193 -0.300
C 0.601 0.648 -1.026
C 1.419 0.255 -2.200
C 2.929 0.610 -2.212
C 2.809 0.889 -3.724
C 1.291 1.068 -3.514
H -2.349 -2.364 5.569
H -3.766 -2.055 4.422
H -0.973 -0.801 4.311
H -2.383 0.824 2.943
H -3.530 -0.477 2.633
H -1.708 -1.687 1.295
H -0.891 1.255 1.139
H -0.184 -1.243 -0.576
H 0.635 1.698 -0.745
H 1.290 -0.809 -2.411
H 3.104 1.531 -1.655
H 3.629 -0.150 -1.872
H 3.024 -0.005 -4.307
H 3.371 1.725 -4.137
H 1.044 2.107 -3.295
H 0.611 0.694 -4.276

Bonds of each atom but hydrogen, with their lengths:
C1: C2 1.332, H12 1.080, H13 1.082
C2: C1 1.332, C3 1.502, H14 1.086
C3: C2 1.502, C4 1.499, H15 1.092, H16 1.093
C4: C3 1.499, C5 1.340, H17 1.086
C5: C4 1.340, C6 1.451, H18 1.086
C6: C5 1.451, C7 1.340, H19 1.086
C7: C6 1.340, C8 1.484, H20 1.087
C8: C7 1.484, C9 1.551, C11 1.550, H21 1.092
C9: C8 1.551, C10 1.542, H22 1.090, H23 1.088
C10: C9 1.542, C11 1.543, H24 1.089, H25 1.089
C11: C8 1.550, C10 1.543, H26 1.090, H27 1.088

Double bonds: C1=C2, C4=C5, C6=C7

SMILES: C=CC/C=C/C=C/C1CCC1

27
C11H13NO2
N 1.915 -0.105 -4.300
C 1.874 -0.965 -3.139
C 1.941 -0.272 -1.794
O 2.016 0.933 -1.695
C 1.941 -1.165 -0.570
C 1.179 -0.524 0.574
C -0.288 -0.377 0.226
O -0.700 -0.745 -0.858
C -1.210 0.221 1.233
C -0.754 0.702 2.461
C -1.648 1.258 3.370
C -3.000 1.333 3.056
C -3.461 0.851 1.833
C -2.570 0.299 0.925
H 1.127 0.529 -4.267
H 2.733 0.489 -4.250
H 2.693 -1.689 -3.182
H 0.954 -1.553 -3.145
H 2.984 -1.318 -0.281
H 1.522 -2.138 -0.822
H 1.587 0.466 0.785
H 1.270 -1.113 1.489
H 0.296 0.652 2.712
H -1.289 1.635 4.317
H -3.694 1.767 3.762
H -4.511 0.910 1.590
H -2.904 -0.076 -0.031

Bonds of each atom but hydrogen, with their lengths:
N1: C2 1.445, H15 1.012, H16 1.012
C2: N1 1.445, C3 1.515, H17 1.094, H18 1.092
C3: C2 1.515, O4 1.211, C5 1.515
O4: C3 1.211
C5: C3 1.515, C6 1.517, H19 1.093, H20 1.089
C6: C5 1.517, C7 1.515, H21 1.091, H22 1.092
C7: C6 1.515, O8 1.217, C9 1.491
O8: C7 1.217
C9: C7 1.491, C10 1.395, C14 1.397
C10: C9 1.395, C11 1.391, H23 1.081
C11: C10 1.391, C12 1.390, H24 1.081
C12: C11 1.390, C13 1.393, H25 1.081
C13: C12 1.393, C14 1.387, H26 1.079
C14: C9 1.397, C13 1.387, H27 1.080

Double bonds: C3=O4, C7=O8
Aromatic bonds: C9:C10, C9:C14, C10:C11, C11:C12, C12:C13, C13:C14

SMILES: NCC(=O)CCC(=O)c1ccccc1